**Reaction enthalpies from bond strengths, computed (isolated molecules, 298.15 K, bond dissociation enthalpies in kJ/mol, ±1.9 kJ/mol)**

CCC(Cl)OC + BrBr → Br + CCC(Cl)(Br)OC: ΔH -44.5 kJ/mol
  broken: H-C in CCC(Cl)OC 401.1, Br-Br in BrBr 192.5
  formed: H-Br in Br 364.7, C-Br in CCC(Cl)(Br)OC 273.4